Calculated conformers of CC#C/C=C/[C@H](O)c1ccc(C(F)(F)F)cc1 (isolated molecules, atoms numbered as in the SMILES, hydrogens last, machine-learned potential, ±0.004 eV)

| conformer | shape | relative energy (eV) |
| --- | --- | --- |
| 1 | C4-C5-C6-O7 -118°; C5-C6-O7-H24 52°; C5-C6-C8-C9 -63°; C10-C11-C12-F13 -113° | 0.000 |
| 2 | C4-C5-C6-O7 -118°; C5-C6-O7-H24 50°; C5-C6-C8-C9 -77°; C10-C11-C12-F13 -68° | 0.001 |
| 3 | C4-C5-C6-O7 3°; C5-C6-O7-H24 -175°; C5-C6-C8-C9 -114°; C10-C11-C12-F13 -30° | 0.022 |
| 4 | C4-C5-C6-O7 8°; C5-C6-O7-H24 58°; C5-C6-C8-C9 86°; C10-C11-C12-F13 -64° | 0.048 |
| 5 | C4-C5-C6-O7 8°; C5-C6-O7-H24 58°; C5-C6-C8-C9 -93°; C10-C11-C12-F13 151° | 0.048 |